Conformers (calculated, isolated molecules, atoms numbered as in the SMILES, hydrogens last, ±0.004 eV)

**CC(=O)N[C@@H]1COC(=O)[C@H]1C(N)=O**

| conformer | shape | energy above the lowest (eV) |
| --- | --- | --- |
| 1 | C1-C2-N4-C5 -167°; C2-N4-C5-C6 -53°; C8-C10-C11-N12 -20°; C10-C11-N12-H22 4°; hydrogen bond N4-H···O13 2.24 Å; hydrogen bond N12-H···O9 2.01 Å | 0.000 |
| 2 | C1-C2-N4-C5 168°; C2-N4-C5-C6 66°; C8-C10-C11-N12 -41°; C10-C11-N12-H22 17°; hydrogen bond N12-H···O9 2.06 Å | 0.033 |
| 3 | C1-C2-N4-C5 170°; C2-N4-C5-C6 65°; C8-C10-C11-N12 -42°; C10-C11-N12-H22 18°; hydrogen bond N12-H···O9 2.06 Å | 0.033 |
| 4 | C1-C2-N4-C5 -178°; C2-N4-C5-C6 -180°; C8-C10-C11-N12 -65°; C10-C11-N12-H22 15° | 0.169 |

**CC(=O)N[C@@H]1COC(=O)[C@@H]1C1CC1**

| conformer | shape | energy above the lowest (eV) |
| --- | --- | --- |
| 1 | C1-C2-N4-C5 -176°; C2-N4-C5-C6 -73°; C8-C10-C11-C12 45° | 0.000 |
| 2 | C1-C2-N4-C5 -170°; C2-N4-C5-C6 -157°; C8-C10-C11-C12 -28° | 0.050 |
| 3 | C1-C2-N4-C5 180°; C2-N4-C5-C6 -69°; C8-C10-C11-C12 82° | 0.052 |
| 4 | C1-C2-N4-C5 -173°; C2-N4-C5-C6 -163°; C8-C10-C11-C12 -31° | 0.080 |
| 5 | C1-C2-N4-C5 -174°; C2-N4-C5-C6 -169°; C8-C10-C11-C12 153° | 0.082 |

**CC(=O)N[C@@H]1COC(=O)[C@@H]1N**

| conformer | shape | energy above the lowest (eV) |
| --- | --- | --- |
| 1 | C1-C2-N4-C5 -171°; C2-N4-C5-C6 -74°; C8-C10-N11-H20 150°; hydrogen bond N4-H···N11 2.21 Å | 0.000 |
| 2 | C1-C2-N4-C5 -165°; C2-N4-C5-C6 -166°; C8-C10-N11-H20 45° | 0.129 |
| 3 | C1-C2-N4-C5 180°; C2-N4-C5-C6 -68°; C8-C10-N11-H20 70° | 0.149 |
| 4 | C1-C2-N4-C5 179°; C2-N4-C5-C6 -114°; C8-C10-N11-H20 163° | 0.182 |
| 5 | C1-C2-N4-C5 176°; C2-N4-C5-C6 -104°; C8-C10-N11-H20 160° | 0.182 |

**CC(=O)N[C@@H]1COC(=O)[C@H]1N**

| conformer | shape | energy above the lowest (eV) |
| --- | --- | --- |
| 1 | C1-C2-N4-C5 -170°; C2-N4-C5-C6 -62°; C8-C10-N11-H20 54° | 0.000 |
| 2 | C1-C2-N4-C5 174°; C2-N4-C5-C6 64°; C8-C10-N11-H20 -75° | 0.054 |
| 3 | C1-C2-N4-C5 -176°; C2-N4-C5-C6 -173°; C8-C10-N11-H20 -173° | 0.056 |
| 4 | C1-C2-N4-C5 177°; C2-N4-C5-C6 -73°; C8-C10-N11-H20 -176° | 0.094 |

**CC(=O)N[C@@H]1COC(=O)[C@H]1N(C)C**

| conformer | shape | energy above the lowest (eV) |
| --- | --- | --- |
| 1 | C1-C2-N4-C5 -169°; C2-N4-C5-C6 -62°; C8-C10-N11-C12 51° | 0.000 |
| 2 | C1-C2-N4-C5 -174°; C2-N4-C5-C6 -170°; C8-C10-N11-C12 -49° | 0.053 |
| 3 | C1-C2-N4-C5 172°; C2-N4-C5-C6 65°; C8-C10-N11-C12 46° | 0.053 |
| 4 | C1-C2-N4-C5 -177°; C2-N4-C5-C6 -76°; C8-C10-N11-C12 -52° | 0.086 |
| 5 | C1-C2-N4-C5 -174°; C2-N4-C5-C6 -67°; C8-C10-N11-C12 -71° | 0.132 |

**CC(=O)N[C@@H]1COC(=O)[C@@H]1Oc1ccccc1**

| conformer | shape | energy above the lowest (eV) |
| --- | --- | --- |
| 1 | C1-C2-N4-C5 -172°; C2-N4-C5-C6 -73°; C8-C10-O11-C12 93°; C10-O11-C12-C13 -27° | 0.000 |
| 2 | C1-C2-N4-C5 -175°; C2-N4-C5-C6 -73°; C8-C10-O11-C12 93°; C10-O11-C12-C13 154° | 0.002 |
| 3 | C1-C2-N4-C5 178°; C2-N4-C5-C6 -87°; C8-C10-O11-C12 88°; C10-O11-C12-C13 163° | 0.008 |
| 4 | C1-C2-N4-C5 -171°; C2-N4-C5-C6 -78°; C8-C10-O11-C12 165°; C10-O11-C12-C13 -177° | 0.010 |